# Conformers, calculated (isolated molecules, atoms numbered as in the SMILES, hydrogens last, ±0.1 kcal/mol)

## C=C[C@H]1CC(=O)N(C=O)C1

conformer: shape | ΔE (kcal/mol)
1: C1-C2-C3-C4 7°; C5-N7-C8-O9 177° | 0.00
2: C1-C2-C3-C4 123°; C5-N7-C8-O9 -177° | 0.05
3: C1-C2-C3-C4 -126°; C5-N7-C8-O9 176° | 0.25
4: C1-C2-C3-C4 -108°; C5-N7-C8-O9 -179° | 0.26
5: C1-C2-C3-C4 123°; C5-N7-C8-O9 -1° | 7.14

## C=C[C@H]1CC(=O)N(CO)C1

1: C1-C2-C3-C4 126°; C5-N7-C8-O9 68°; N7-C8-O9-H19 -71° | 0.00
2: C1-C2-C3-C4 123°; C5-N7-C8-O9 -68°; N7-C8-O9-H19 71° | 0.63
3: C1-C2-C3-C4 124°; C5-N7-C8-O9 -69°; N7-C8-O9-H19 67° | 0.93
4: C1-C2-C3-C4 -123°; C5-N7-C8-O9 67°; N7-C8-O9-H19 -71° | 1.01
5: C1-C2-C3-C4 -10°; C5-N7-C8-O9 -69°; N7-C8-O9-H19 71° | 1.15

## C=C[C@H]1CC(=O)N(Cc2ccccc2)C1

1: C1-C2-C3-C4 125°; C5-N7-C8-C9 92°; N7-C8-C9-C10 -73° | 0.00
2: C1-C2-C3-C4 124°; C5-N7-C8-C9 -120°; N7-C8-C9-C10 59° | 0.33
3: C1-C2-C3-C4 124°; C5-N7-C8-C9 -94°; N7-C8-C9-C10 -103° | 0.61
4: C1-C2-C3-C4 8°; C5-N7-C8-C9 92°; N7-C8-C9-C10 -72° | 0.85
5: C1-C2-C3-C4 -124°; C5-N7-C8-C9 92°; N7-C8-C9-C10 105° | 1.00

## C=C[C@H]1CC(=O)N(O)C1

1: C1-C2-C3-C4 122°; C5-N7-O8-H16 -10°; hydrogen bond O8-H···O6 2.06 Å | 0.00
2: C1-C2-C3-C4 121°; C5-N7-O8-H16 9°; hydrogen bond O8-H···O6 2.06 Å | 0.63
3: C1-C2-C3-C4 -125°; C5-N7-O8-H16 -9°; hydrogen bond O8-H···O6 2.07 Å | 0.93
4: C1-C2-C3-C4 -8°; C5-N7-O8-H16 9°; hydrogen bond O8-H···O6 2.08 Å | 1.57

## C=C[C@H]1CC(=O)N(c2ccccc2)C1

1: C1-C2-C3-C4 124°; C5-N7-C8-C9 -23° | 0.00
2: C1-C2-C3-C4 124°; C5-N7-C8-C9 22° | 0.63
3: C1-C2-C3-C4 8°; C5-N7-C8-C9 -23° | 0.77
4: C1-C2-C3-C4 -9°; C5-N7-C8-C9 22° | 0.94
5: C1-C2-C3-C4 -103°; C5-N7-C8-C9 22° | 1.07

## C=CN1C[C@H](C#N)CC1=O

1: C1-C2-N3-C4 -1° | 0.00
2: C1-C2-N3-C4 1° | 0.68
3: C1-C2-N3-C4 174° | 3.26
4: C1-C2-N3-C4 -173° | 3.95